# Computed enthalpies of isomers (isolated molecules, 298.15 K)

## C6H10N4O2 (±0.5 kcal/mol)

{"isomer": "CC[C@H](Nc1ncon1)C(N)=O", "enthalpy_above_the_lowest_of_these_kcal_per_mol": 0.0}
{"isomer": "CC(C)(C)n1nnc(C(=O)O)n1", "enthalpy_above_the_lowest_of_these_kcal_per_mol": 1.1}
{"isomer": "CC(C)Cn1nnc(C(=O)O)n1", "enthalpy_above_the_lowest_of_these_kcal_per_mol": 5.4}
{"isomer": "COC(=O)C[C@H](C)n1cnnn1", "enthalpy_above_the_lowest_of_these_kcal_per_mol": 14.1}
{"isomer": "C1CC[C@H](Oc2nn[nH]n2)OC1", "enthalpy_above_the_lowest_of_these_kcal_per_mol": 29.3}
{"isomer": "CCOc1nnnc(CN)c1O", "enthalpy_above_the_lowest_of_these_kcal_per_mol": 31.9}

## C8H10ClNO3S (±0.6 kcal/mol)

{"isomer": "O=S(=O)(NCCO)c1cccc(Cl)c1", "enthalpy_above_the_lowest_of_these_kcal_per_mol": 0.0}
{"isomer": "O=S(=O)(NCCl)c1cccc(CO)c1", "enthalpy_above_the_lowest_of_these_kcal_per_mol": 0.9}
{"isomer": "COc1cccc(S(=O)(=O)NCCl)c1", "enthalpy_above_the_lowest_of_these_kcal_per_mol": 6.1}
{"isomer": "COCNS(=O)(=O)c1cccc(Cl)c1", "enthalpy_above_the_lowest_of_these_kcal_per_mol": 8.4}
{"isomer": "CNS(=O)(=O)c1cc(OC)ccc1Cl", "enthalpy_above_the_lowest_of_these_kcal_per_mol": 8.9}

## C12H16N2O2 (±0.3 kcal/mol)

{"isomer": "CC(C)(C)[C@H]1N[C@@H]1c1ccc([N+](=O)[O-])cc1", "enthalpy_above_the_lowest_of_these_kcal_per_mol": 0.0}
{"isomer": "CC(C)(C)[C@H]1N[C@H]1c1ccc([N+](=O)[O-])cc1", "enthalpy_above_the_lowest_of_these_kcal_per_mol": 1.7}

## C13H25ClN4O (±0.3 kcal/mol)

{"isomer": "CN(C)[C@]12NC[C@H]1CN(CN[C@H]1CC[C@H](Cl)C1)CO2", "enthalpy_above_the_lowest_of_these_kcal_per_mol": 0.0}
{"isomer": "CN(C)[C@]12NC[C@H]1CN(CN[C@@H]1CC[C@@H](Cl)C1)CO2", "enthalpy_above_the_lowest_of_these_kcal_per_mol": 0.5}
{"isomer": "CN(C)[C@]12NC[C@@H]1CN(CN[C@H]1CC[C@@H](Cl)C1)CO2", "enthalpy_above_the_lowest_of_these_kcal_per_mol": 20.6}

## C11H8N6O4 (±0.9 kcal/mol)

{"isomer": "NC(=O)c1cc(Oc2cncnc2CO)nc2onnc12", "enthalpy_above_the_lowest_of_these_kcal_per_mol": 0.0}
{"isomer": "COc1nc(NC(=O)c2cccnn2)nn1C#CC(=O)O", "enthalpy_above_the_lowest_of_these_kcal_per_mol": 35.6}

## C9H13NO2S (±0.6 kcal/mol)

{"isomer": "CO[C@](O)(S)Cc1ccc(N)cc1", "enthalpy_above_the_lowest_of_these_kcal_per_mol": 0.0}
{"isomer": "CO[C@](O)(Cc1ccncc1)SC", "enthalpy_above_the_lowest_of_these_kcal_per_mol": 8.9}

## C7H10F4N2O3S (±0.3 kcal/mol)

{"isomer": "NC(=O)N(O)[C@]1(OC(F)(F)F)CCC[C@H](F)S1", "enthalpy_above_the_lowest_of_these_kcal_per_mol": 0.0}
{"isomer": "NC(=O)N(O)[C@]1(OC(F)(F)F)CCC[C@@H](F)S1", "enthalpy_above_the_lowest_of_these_kcal_per_mol": 1.6}

## C6H8O4S2 (±0.5 kcal/mol)

{"isomer": "COS(=O)(=O)OCc1cccs1", "enthalpy_above_the_lowest_of_these_kcal_per_mol": 0.0}
{"isomer": "C[S@](=O)c1ccc(S(C)(=O)=O)o1", "enthalpy_above_the_lowest_of_these_kcal_per_mol": 34.9}